# Conformers (calculated, gas phase, atoms numbered as in the SMILES, hydrogens last, ±0.1 kcal/mol)

## NCc1cc(F)nc(F)c1

| conformer | shape | relative energy (kcal/mol) |
| --- | --- | --- |
| 1 | H11-N1-C2-C3 73°; N1-C2-C3-C4 24° | 0.00 |
| 2 | H11-N1-C2-C3 58°; N1-C2-C3-C4 -89° | 0.72 |

## Nc1cc(F)nc(S)c1

| conformer | shape | relative energy (kcal/mol) |
| --- | --- | --- |
| 1 | H10-N1-C2-C3 22°; N6-C7-S8-H13 1° | 0.00 |
| 2 | H10-N1-C2-C3 -161°; N6-C7-S8-H13 -179° | 1.08 |

## Nc1cc([N+](=O)[O-])cc(S)n1

| conformer | shape | relative energy (kcal/mol) |
| --- | --- | --- |
| 1 | H12-N1-C2-C3 165°; C3-C4-N5-O6 178°; C8-C9-S10-H16 179° | 0.00 |
| 2 | H12-N1-C2-C3 -166°; C3-C4-N5-O6 0°; C8-C9-S10-H16 0° | 0.54 |

## O=C(O)c1cc(-c2ccccc2)cc(Br)n1

| conformer | shape | relative energy (kcal/mol) |
| --- | --- | --- |
| 1 | O1-C2-O3-H17 180°; O1-C2-C4-C5 0°; C5-C6-C7-C8 -34°; hydrogen bond O3-H···N16 2.00 Å | 0.00 |
| 2 | O1-C2-O3-H17 0°; O1-C2-C4-C5 0°; C5-C6-C7-C8 -36° | 3.31 |